## Reaction energies (computed, isolated molecules, 298.15 K, ±0.9 kcal/mol)

reaction	reaction enthalpy (kcal/mol)	Gibbs energy of reaction (kcal/mol)
CC(=O)Nc1cc(C(N)=O)ccc1[N+](=O)[O-] + C → CC + NC(=O)c1ccc([N+](=O)[O-])c(NC=O)c1	9.4	9.2
CC(=O)Nc1cc(C(N)=O)ccc1[N+](=O)[O-] + C → CC(=O)Nc1cc(C)ccc1[N+](=O)[O-] + NC=O	7.1	4.0
CC(=O)Nc1cc(C(N)=O)ccc1[N+](=O)[O-] + ClCl → CC(=O)Nc1cc(C(N)=O)cc(Cl)c1[N+](=O)[O-] + Cl	-22.3	-21.9
CC(=O)Nc1cc(C(N)=O)ccc1[N+](=O)[O-] + ClCl → NC(=O)c1ccc([N+](=O)[O-])c(NC(=O)CCl)c1 + Cl	-25.3	-24.0
CC(=O)Nc1cc(C(N)=O)ccc1[N+](=O)[O-] + ClCl → CC(=O)Nc1c([N+](=O)[O-])ccc(C(N)=O)c1Cl + Cl	-20.1	-19.4
CC(=O)Nc1cc(C(N)=O)ccc1[N+](=O)[O-] + O[N+](=O)[O-] → CC(=O)Nc1cc(C(N)=O)c([N+](=O)[O-])cc1[N+](=O)[O-] + O	-22.2	-20.6
CC(=O)Nc1cc(C(N)=O)ccc1[N+](=O)[O-] + O → CC(=O)O + NC(=O)c1ccc([N+](=O)[O-])c(N)c1	-0.1	-1.8
CC(=O)Nc1cc(C(N)=O)ccc1[N+](=O)[O-] + O → CC(=O)Nc1cc(C(=O)O)ccc1[N+](=O)[O-] + N	1.8	2.0
CN(c1ncccc1NCC(=O)O)C12NCSC1CCCS2 + O[N+](=O)[O-] → CN(c1ncc([N+](=O)[O-])cc1NCC(=O)O)C12NCSC1CCCS2 + O	-29.0	-27.4
CN(c1ncccc1NCC(=O)O)C12NCSC1CCCS2 + C → CC(=O)O + CNc1cccnc1N(C)C12NCSC1CCCS2	2.1	-1.6
CN(c1ncccc1NCC(=O)O)C12NCSC1CCCS2 + CO → COC(=O)CNc1cccnc1N(C)C12NCSC1CCCS2 + O	-6.1	-5.0
CN(c1ncccc1NCC(=O)O)C12NCSC1CCCS2 + OO → CN(c1ncccc1NCC(=O)O)C12NCS(=O)C1CCCS2 + O	-58.4	-56.1
CN(c1ncccc1NCC(=O)O)C12NCSC1CCCS2 + C → CCNc1cccnc1N(C)C12NCSC1CCCS2 + O=CO	6.9	4.7
CN(c1ncccc1NCC(=O)O)C12NCSC1CCCS2 + OO → CN(c1ncccc1NCC(=O)O)C12NCSC1CCCS2=O + O	-54.3	-52.7
CN(c1ncccc1NCC(=O)O)C12NCSC1CCCS2 + ClCl → CN(c1nccc(Cl)c1NCC(=O)O)C12NCSC1CCCS2 + Cl	-26.0	-25.1
CN(c1ncccc1NCC(=O)O)C12NCSC1CCCS2 + O[N+](=O)[O-] → CN(c1nccc([N+](=O)[O-])c1NCC(=O)O)C12NCSC1CCCS2 + O	-23.2	-21.3
CC(=O)Oc1ccc(C(C)(C)C)cc1 + ClCl → CC(=O)Oc1ccc(C(C)(C)C)cc1Cl + Cl	-28.8	-28.1
CC(=O)Oc1ccc(C(C)(C)C)cc1 + ClCl → CC(=O)Oc1ccc(C(C)(C)CCl)cc1 + Cl	-28.5	-27.8
CC(=O)Oc1ccc(C(C)(C)C)cc1 + ClCl → CC(C)(C)c1ccc(OC(=O)CCl)cc1 + Cl	-22.8	-21.8
CC(=O)Oc1ccc(C(C)(C)C)cc1 + C → CC + CC(=O)Oc1ccc(C(C)C)cc1	3.8	2.1
CC(=O)Oc1ccc(C(C)(C)C)cc1 + O[N+](=O)[O-] → CC(=O)Oc1ccc(C(C)(C)C)c([N+](=O)[O-])c1 + O	-23.1	-21.4
CC(=O)Oc1ccc(C(C)(C)C)cc1 + O → CC(=O)O + CC(C)(C)c1ccc(O)cc1	-1.8	-3.1
CC(=O)Oc1ccc(C(C)(C)C)cc1 + ClCl → CC(=O)Oc1ccc(C(C)(C)C)c(Cl)c1 + Cl	-25.6	-24.7
CC(=O)Oc1ccc(C(C)(C)C)cc1 + O[N+](=O)[O-] → CC(=O)Oc1ccc(C(C)(C)C)cc1[N+](=O)[O-] + O	-27.6	-25.4